**Calculated electron affinities of radicals (isolated molecules, 298.15 K, machine-learned potential, ±0.5 kcal/mol)**

radical                  anion                     electron affinity (kcal/mol)
CCOC(=O)[C](N)N          CCOC(=O)[C-](N)N          15.8
CCOC(=O)[C](N)NC(C)=O    CCOC(=O)[C-](N)NC(C)=O    27.6
CCOC(=O)[C](N)CO         CCOC(=O)[C-](N)CO         29.4
CCOC(=O)C([NH])N         CCOC(=O)C([NH-])N         34.1
CCOC(=O)C([NH])CO        CCOC(=O)C([NH-])CO        39.4
CCOC(=O)C([NH])NC(C)=O   CCOC(=O)C([NH-])NC(C)=O   41.7
[CH2]C(=O)NC(N)C(=O)OCC  [CH2-]C(=O)NC(N)C(=O)OCC  42.8
CCOC(=O)C(N)C[O]         CCOC(=O)C(N)C[O-]         55.1
CCOC(=O)C(N)[N]C(C)=O    CCOC(=O)C(N)[N-]C(C)=O    70.7